**Enthalpies of homolysis, calculated (gas phase, 298.15 K, ±0.5 kcal/mol)**

O=C(O)C1CCC(Br)CC1

bond	radicals formed	enthalpy of homolysis (kcal/mol)
C-O	O=[C]C1CCC(Br)CC1 + [OH] (hydroxyl radical)	109.2
C-C	O=[C]O + BrC1CC[CH]CC1	91.8
C-Br	O=C(O)C1CC[CH]CC1 + [Br] (bromine atom)	72.1
O-H	[O]C(=O)C1CCC(Br)CC1 + [H] (hydrogen atom)	109.0
C-H	O=C(O)[C]1CCC(Br)CC1 + [H] (hydrogen atom)	90.8
C-H	O=C(O)C1[CH]CC(Br)CC1 + [H] (hydrogen atom)	99.7
C-H	O=C(O)C1C[CH]C(Br)CC1 + [H] (hydrogen atom)	96.3
C-H	O=C(O)C1CC[C](Br)CC1 + [H] (hydrogen atom)	97.7

C=CSC(C=C)N(C)C

bond	radicals formed	enthalpy of homolysis (kcal/mol)
C-S	[CH]=C (vinyl radical) + C=CC([S])N(C)C	85.5
C-S	C=C[S] + C=C[CH]N(C)C	47.9
C-C	C=CS[CH]N(C)C + [CH]=C (vinyl radical)	89.4
C-N	C=C[CH]SC=C + C[N]C	62.0
C-N	C=CSC(C=C)[N]C + [CH3] (methyl radical)	77.9
C-H	[CH]=CSC(C=C)N(C)C + [H] (hydrogen atom)	111.1
C-H	C=[C]SC(C=C)N(C)C + [H] (hydrogen atom)	102.8
C-H	C=CS[C](C=C)N(C)C + [H] (hydrogen atom)	80.2
C-H	C=[C]C(SC=C)N(C)C + [H] (hydrogen atom)	107.9
C-H	[CH]=CC(SC=C)N(C)C + [H] (hydrogen atom)	111.4
C-H	[CH2]N(C)C(C=C)SC=C + [H] (hydrogen atom)	93.5

ClCc1cncs1

bond	radicals formed	enthalpy of homolysis (kcal/mol)
C-Cl	[Cl] (chlorine atom) + [CH2]c1cncs1	68.9
C-C	[CH2]Cl + [c]1cncs1	105.7
C-H	Cl[CH]c1cncs1 + [H] (hydrogen atom)	84.9
C-H	ClCc1[c]ncs1 + [H] (hydrogen atom)	114.7
C-H	ClCc1cn[c]s1 + [H] (hydrogen atom)	111.4

CC(C)(CF)C1CC1

bond	radicals formed	enthalpy of homolysis (kcal/mol)
C-C	[CH3] (methyl radical) + C[C](CF)C1CC1	85.1
C-C	C[C](C)C1CC1 + [CH2]F	87.6
C-F	[CH2]C(C)(C)C1CC1 + [F] (fluorine atom)	114.2
C-C	C[C](C)CF + [CH]1CC1	95.4
C-H	[CH2]C(C)(CF)C1CC1 + [H] (hydrogen atom)	102.4
C-H	CC(C)([CH]F)C1CC1 + [H] (hydrogen atom)	100.3
C-H	CC(C)(CF)[C]1CC1 + [H] (hydrogen atom)	105.5
C-H	CC(C)(CF)C1[CH]C1 + [H] (hydrogen atom)	108.4